Computed geometry of CC[C@@H]1NCC[C@@H]2[C@H](N)[C@@H]3CCCC[C@@H]3[C@@H](S(N)(=O)=O)[C@@H]21, C15H29N3O2S (isolated molecules, Å, at the energy minimum)

50
C15H29N3O2S
O -2.128 0.785 -2.758
C 0.701 0.499 -1.494
C -1.026 -0.080 2.918
H 2.380 -1.134 0.006
H -1.070 -4.382 0.670
C -0.260 -1.075 0.279
S -1.987 -0.199 -1.729
H -3.008 -2.985 1.447
H -2.768 -1.015 2.459
H 2.791 0.759 -1.173
H -3.023 -0.071 0.259
C -0.560 0.119 -0.673
H -0.730 -0.863 3.630
H -0.872 0.992 -0.098
H 0.969 0.715 2.981
N -1.986 -0.623 1.945
C -1.751 -3.895 -0.030
H 0.087 1.374 -3.389
H 1.733 4.164 -1.197
H -3.590 1.012 -0.885
C 1.887 0.830 -0.555
C 0.227 0.449 2.229
H 1.558 3.308 -3.379
H 1.072 -1.469 1.893
H -1.200 -3.629 -0.929
H 3.269 3.331 -1.314
N -3.266 0.067 -0.726
H 3.964 0.451 0.980
N 3.116 0.211 1.481
H -3.066 -2.204 -0.119
H 0.973 -0.375 -2.095
H 2.433 2.481 0.745
C 2.188 3.179 -1.307
H -0.777 -2.337 1.861
C 1.742 2.539 -2.630
C 0.477 1.711 -2.434
H -2.512 -4.620 -0.315
H 0.777 2.530 0.191
H 2.534 1.906 -3.035
H -0.296 2.357 -2.012
C 0.812 -0.598 1.278
C -1.360 -1.702 1.172
H 3.356 -0.557 2.096
C 1.797 2.293 -0.117
H -0.016 1.368 1.698
H -1.511 0.717 3.481
C 2.083 -0.217 0.537
H 0.162 -1.874 -0.338
C -2.395 -2.666 0.596
O -1.925 -1.578 -2.102

Rotational constants (GHz): 0.393, 0.278, 0.201